## Computed enthalpies of isomers of C13H13F3O (gas phase, 298.15 K, ±0.7 kcal/mol)

{"isomer": "C=CCCC(=O)Cc1ccc(C(F)(F)F)cc1", "relative_enthalpy_kcal_per_mol": 0.0}
{"isomer": "O=C(Cc1ccc(C(F)(F)F)cc1)CC1CC1", "relative_enthalpy_kcal_per_mol": 6.6}